Proton affinities of CC(=O)NC1=CC1Cc1ccccc1, computed (gas phase, 298.15 K, machine-learned potential, ±0.03 eV):

ion formed,atom,proton affinity (eV)
CC(=[OH+])NC1=CC1Cc1ccccc1,O,9.329